## Bonds broken and formed (computed, isolated molecules, 298.15 K, bond dissociation enthalpies in kcal/mol, ±0.5 kcal/mol)

CSc1nc(C#N)c[nH]1 + O (water) -> CSc1nc(O)c[nH]1 + C#N (hydrogen cyanide): ΔH 14.1 kcal/mol
  broken: C-C in CSc1nc(C#N)c[nH]1 138.6, O-H in O (water) 118.6
  formed: C-O in CSc1nc(O)c[nH]1 116.8, C-H in C#N (hydrogen cyanide) 126.3